# Calculated conformers of CC#CC[C@@H](Cl)C1CCC1 (gas phase, atoms numbered as in the SMILES, hydrogens last, machine-learned potential, ±0.1 kcal/mol)

conformer  shape                                ΔE (kcal/mol)
1          C3-C4-C5-Cl6 173°; C4-C5-C7-C8 -65°  0.00
2          C3-C4-C5-Cl6 173°; C4-C5-C7-C8 180°  0.16
3          C3-C4-C5-Cl6 171°; C4-C5-C7-C8 178°  0.25
4          C3-C4-C5-Cl6 65°; C4-C5-C7-C8 173°   0.57
5          C3-C4-C5-Cl6 172°; C4-C5-C7-C8 -70°  1.09